Reaction enthalpies from bond strengths (computed, gas phase, 298.15 K, bond dissociation enthalpies in kcal/mol, ±0.5 kcal/mol)

N#CCOC=CC1CO1 + [H][H] -> CC#N + OC=CC1CO1; broken C-O in N#CCOC=CC1CO1 51.4, H-H in [H][H] 104.1; formed C-H in CC#N 96.3, O-H in OC=CC1CO1 86.3; ΔH 155.5 - 182.6 = -27.1 kcal/mol

NC=COCCCl + [H][H] -> C=COCCCl + N; broken C-N in NC=COCCCl 101.5, H-H in [H][H] 104.1; formed C-H in C=COCCCl 113.3, N-H in N 107.2; ΔH 205.6 - 220.5 = -14.9 kcal/mol

NCC=COCCN + CCl -> CCN + NCC=COCCl; broken C-C in NCC=COCCN 82.2, C-Cl in CCl 83.6; formed C-C in CCN 82.5, C-Cl in NCC=COCCl 82.8; ΔH 165.8 - 165.3 = 0.5 kcal/mol

O=CC=COCCCl + C -> CCCl + COC=CC=O; broken C-C in O=CC=COCCCl 87.3, C-H in C 104.7; formed C-C in CCCl 89.2, C-H in COC=CC=O 99.6; ΔH 192.0 - 188.8 = 3.2 kcal/mol